Calculated bond dissociation enthalpies of CC(C)c1cc2ccc(S(C)(=O)=O)cc2o1 (isolated molecules, 298.15 K, machine-learned potential, ±0.03 eV):

bond: radicals formed | bond dissociation enthalpy (eV)
C-H: CC(C)c1[c]c2ccc(S(C)(=O)=O)cc2o1 + [H] | 5.218
C-H: CC(C)c1cc2ccc(S(C)(=O)=O)[c]c2o1 + [H] | 5.064
C-H: CC(C)c1cc2c[c]c(S(C)(=O)=O)cc2o1 + [H] | 4.979
C-H: CC(C)c1cc2[c]cc(S(C)(=O)=O)cc2o1 + [H] | 4.936
C-C: C[CH]C + CS(=O)(=O)c1ccc2c[c]oc2c1 | 4.861
C-H: [CH2]S(=O)(=O)c1ccc2cc(C(C)C)oc2c1 + [H] | 4.511
C-H: [CH2]C(C)c1cc2ccc(S(C)(=O)=O)cc2o1 + [H] | 4.464
C-S: CC(C)c1cc2cc[c]cc2o1 + C[S](=O)=O | 3.652
C-H: C[C](C)c1cc2ccc(S(C)(=O)=O)cc2o1 + [H] | 3.574
C-C: [CH3] + C[CH]c1cc2ccc(S(C)(=O)=O)cc2o1 | 3.224
C-S: CC(C)c1cc2ccc([S](=O)=O)cc2o1 + [CH3] | 3.104